**Calculated deprotonation enthalpies (isolated molecules, 298.15 K, ±2 kJ/mol)**

Oc1ccc2ccccc2c1:

ion formed          atom  deprotonation enthalpy (kJ/mol)
[O-]c1ccc2ccccc2c1  O     1435.5

Oc1cccc2ccc(C3CC3)cc12:

ion formed                 atom  deprotonation enthalpy (kJ/mol)
[O-]c1cccc2ccc(C3CC3)cc12  O     1433.4

Oc1cccc2ccc(Cl)cc12:

ion formed              atom  deprotonation enthalpy (kJ/mol)
[O-]c1cccc2ccc(Cl)cc12  O     1413.1

Oc1cccc2ccc(F)cc12:

ion formed             atom  deprotonation enthalpy (kJ/mol)
[O-]c1cccc2ccc(F)cc12  O     1421.1

Oc1cccc2ccc(S)cc12:

ion formed             atom  deprotonation enthalpy (kJ/mol)
Oc1cccc2ccc([S-])cc12  S     1395.4
[O-]c1cccc2ccc(S)cc12  O     1418.2

Sc1ccc2cccc(C3CC3)c2c1:

ion formed                 atom  deprotonation enthalpy (kJ/mol)
[S-]c1ccc2cccc(C3CC3)c2c1  S     1405.3

Sc1ccc2cccc(Cl)c2c1:

ion formed              atom  deprotonation enthalpy (kJ/mol)
[S-]c1ccc2cccc(Cl)c2c1  S     1393.5

Sc1ccc2cccc(S)c2c1:

ion formed             atom  deprotonation enthalpy (kJ/mol)
[S-]c1cccc2ccc(S)cc12  S     1390.8
[S-]c1ccc2cccc(S)c2c1  S     1392.3